# Interaction energies (calculated, isolated molecules, molecules kept rigid in the shapes that they have in contact, zero with the same shapes far apart, machine-learned potential, ±0.4 kJ/mol)

## CN(C)C1C=C1 and Nc1ccccc1, N···H

distance (Å): interaction energy (kJ/mol)
1.67: -12.2
1.87: -26.6
2.07: -29.8
2.27: -28.0
2.47: -24.5
2.77: -18.8
3.07: -14.0
3.57: -8.5
4.07: -5.3
5.07: -2.3
6.07: -1.1
8.07: -0.4

## CC(=O)/C=C/N and COC, H···O

1.61: -10.6
1.81: -25.9
2.01: -29.2
2.21: -27.5
2.41: -24.1
2.71: -18.6
3.01: -14.1
3.51: -9.0
4.01: -5.9
5.01: -2.9
6.01: -1.6
8.01: -0.6

## C[C@@H](F)CCl and COC=O, F···C

2.77: -8.1
2.97: -16.2
3.17: -18.0
3.37: -17.0
3.57: -15.0
3.87: -11.6
4.17: -8.7
4.67: -5.4
5.17: -3.4
6.17: -1.4
7.17: -0.7
9.17: -0.2

## CS and Cc1ccccc1, S···C

3.32: -8.1
3.52: -15.3
3.72: -16.9
3.92: -16.0
4.12: -14.0
4.42: -10.8
4.72: -8.0
5.22: -4.9
5.72: -3.0
6.72: -1.2
7.72: -0.6
9.72: -0.2

## C=C and ClC(Cl)Cl, C···Cl

3.41: -7.2
3.61: -11.7
3.81: -12.8
4.01: -12.1
4.21: -10.7
4.51: -8.2
4.81: -6.1
5.31: -3.6
5.81: -2.1
6.81: -0.8
7.81: -0.4
9.81: -0.1

## NC(N)=[NH2+] and c1cc[nH]c1, H···C

1.88: -50.6
2.08: -71.3
2.28: -76.2
2.48: -73.2
2.68: -66.7
2.98: -55.4
3.28: -45.0
3.78: -31.7
4.28: -23.0
5.28: -13.0
6.28: -7.7
8.28: -3.5